**Acidities (calculated, isolated molecules, 298.15 K, ±0.5 kcal/mol)**

C=NOC(=O)CC(F)(F)F:

ion formed,atom,deprotonation enthalpy (kcal/mol)
C=NOC(=O)[CH-]C(F)(F)F,C,346.7

COc1nc(C(=O)O)co1:

ion formed,atom,deprotonation enthalpy (kcal/mol)
COc1nc(C(=O)[O-])co1,O,340.3

CSCC(=O)c1cccc(N(C)C)c1:

ion formed,atom,deprotonation enthalpy (kcal/mol)
CS[CH-]C(=O)c1cccc(N(C)C)c1,C,353.0

C=CC(N)C(=O)OCC(F)(F)F:

ion formed,atom,deprotonation enthalpy (kcal/mol)
C=C[C-](N)C(=O)OCC(F)(F)F,C,345.6
C=CC([NH-])C(=O)OCC(F)(F)F,N,378.2

NCc1ccc(F)cn1:

ion formed,atom,deprotonation enthalpy (kcal/mol)
[NH-]Cc1ccc(F)cn1,N,385.5

CC(C)c1cccc(C(=O)CN)c1:

ion formed,atom,deprotonation enthalpy (kcal/mol)
CC(C)c1cccc(C(=O)[CH-]N)c1,C,358.2
CC(C)c1cccc(C(=O)C[NH-])c1,N,379.4